**Computed electron affinities of radicals (gas phase, 298.15 K, from a machine-learned potential, ±0.6 kcal/mol)**

| radical | anion | electron affinity (kcal/mol) |
| --- | --- | --- |
| CC(=O)OCCc1ccc([NH])cc1 | CC(=O)OCCc1ccc([NH-])cc1 | 39.7 |
| [CH2]C(=O)OCCc1ccc(N)cc1 | [CH2-]C(=O)OCCc1ccc(N)cc1 | 42.9 |
| [CH2]C(=O)OCCc1ccc(Cl)cc1 | [CH2-]C(=O)OCCc1ccc(Cl)cc1 | 47.6 |